Vibrations (calculated, isolated molecules, harmonic)

C=C[C@@H]1CCN[C@@H](Cc2c[nH]cn2)C1, C11H17N3:

Harmonic vibrations (cm^-1): 26, 55, 67, 84, 132, 148, 236, 268, 298, 322, 327, 364, 421, 482, 496, 506, 518, 623, 656, 676, 693, 741, 780, 806, 832, 836, 858, 885, 927, 931, 943, 948, 974, 983, 1019, 1023, 1028, 1083, 1093, 1116, 1125, 1134, 1148, 1192, 1199, 1228, 1248, 1255, 1278, 1292, 1306, 1315, 1325, 1328, 1348, 1360, 1377, 1388, 1396, 1422, 1464, 1472, 1477, 1478, 1491, 1520, 1524, 1528, 1608, 1691, 2959, 3016, 3022, 3029, 3035, 3043, 3078, 3079, 3084, 3092, 3128, 3141, 3231, 3262, 3278, 3520, 3684
Zero-point energy: 716.6 kJ/mol
Entropy at 298.15 K (vibrations below 60 cm^-1 counted as 60): 472.1 J/(mol K)
Rotational constants (GHz): 1.812, 0.330, 0.302

C=C[C@@H]1CCN[C@H](Cc2c[nH]cn2)C1, C11H17N3:

Harmonic vibrations (cm^-1): 39, 46, 69, 96, 132, 161, 218, 283, 288, 311, 319, 338, 410, 484, 492, 510, 518, 597, 656, 676, 689, 737, 775, 806, 836, 840, 875, 900, 930, 940, 949, 976, 983, 998, 1005, 1022, 1076, 1088, 1095, 1128, 1134, 1141, 1159, 1179, 1189, 1219, 1249, 1270, 1276, 1295, 1303, 1316, 1325, 1332, 1350, 1367, 1374, 1385, 1393, 1424, 1464, 1469, 1475, 1477, 1488, 1507, 1520, 1533, 1610, 1692, 2893, 2922, 3006, 3019, 3031, 3036, 3071, 3080, 3084, 3086, 3128, 3142, 3231, 3262, 3276, 3508, 3682
Zero-point energy: 715.7 kJ/mol
Entropy at 298.15 K (vibrations below 60 cm^-1 counted as 60): 472.1 J/(mol K)
Rotational constants (GHz): 1.893, 0.303, 0.275

C=C[C@@H]1CCN[C@@H](O)S1, C6H11NOS:

Harmonic vibrations (cm^-1): 74, 79, 148, 247, 265, 300, 322, 354, 399, 439, 450, 521, 606, 631, 708, 754, 762, 876, 905, 942, 969, 998, 1016, 1034, 1068, 1112, 1156, 1179, 1203, 1250, 1280, 1299, 1311, 1320, 1330, 1380, 1389, 1427, 1462, 1474, 1496, 1508, 1690, 3022, 3047, 3055, 3064, 3077, 3114, 3144, 3154, 3240, 3551, 3832
Zero-point energy: 445.2 kJ/mol
Entropy at 298.15 K (vibrations below 60 cm^-1 counted as 60): 394.6 J/(mol K)
Rotational constants (GHz): 2.357, 1.026, 0.861

C=C[C@@H]1CCN[C@H](O)S1, C6H11NOS:

Harmonic vibrations (cm^-1): 75, 80, 156, 238, 271, 299, 316, 360, 365, 405, 459, 513, 568, 642, 707, 751, 866, 878, 914, 942, 977, 1012, 1017, 1049, 1113, 1126, 1158, 1180, 1197, 1244, 1266, 1293, 1317, 1322, 1359, 1380, 1393, 1397, 1462, 1472, 1492, 1501, 1691, 3007, 3025, 3035, 3039, 3077, 3102, 3144, 3154, 3240, 3492, 3804
Zero-point energy: 444.7 kJ/mol
Entropy at 298.15 K (vibrations below 60 cm^-1 counted as 60): 395.4 J/(mol K)
Rotational constants (GHz): 2.513, 0.984, 0.756